# Electron affinities of radicals (calculated, gas phase, 298.15 K, ±2 kJ/mol)

| radical | anion | electron affinity (kJ/mol) |
| --- | --- | --- |
| C=CC(=O)C=C[C](O)S(C)=O | C=CC(=O)C=C[C-](O)S(C)=O | 219 |
| [CH2]S(=O)C(=O)C=CC(O)C=C | C=CC(O)C=CC(=O)S([CH2-])=O | 228 |
| [CH2]S(=O)C(O)C=CC(=O)C=C | C=CC(=O)C=CC(O)S([CH2-])=O | 237 |
| C=C(C)C([O])C=CC(=O)F | C=C(C)C([O-])C=CC(=O)F | 278 |
| C=CC([O])C=CC(=O)C(F)(F)F | C=CC([O-])C=CC(=O)C(F)(F)F | 290 |